## Geometry and vibrations of O=CC/C=N\CCc1ccccc1, C11H13NO (computed, gas phase, Å, at the energy minimum)

26
O=CC/C=N\CCc1ccccc1
H -0.104 -0.693 2.700
H 2.161 -1.146 1.907
C 0.773 1.406 0.198
C -1.241 1.014 2.072
H 2.281 -2.628 0.032
C -1.322 2.083 1.185
H 2.860 -0.248 0.559
C 0.468 -1.013 -1.973
H -0.979 -0.980 -0.346
C -1.805 0.054 -1.990
H -1.426 -1.993 -1.702
C 0.854 0.320 1.069
H -0.365 3.108 -0.441
H -2.802 0.134 -1.523
H -2.162 2.762 1.226
O -1.483 0.803 -2.878
H -2.017 0.861 2.810
C 1.539 -1.832 -0.028
N 1.551 -1.346 -1.397
C -0.938 -1.048 -1.433
C 1.944 -0.706 0.933
H 0.555 -0.640 -2.990
C -0.160 0.141 2.012
H 0.577 -2.251 0.283
C -0.309 2.281 0.252
H 1.552 1.556 -0.537

Harmonic vibrations (cm^-1): 37, 50, 66, 80, 92, 156, 204, 229, 279, 335, 360, 414, 492, 516, 568, 584, 628, 690, 703, 716, 770, 785, 855, 865, 878, 928, 932, 988, 992, 1007, 1019, 1024, 1044, 1050, 1064, 1096, 1111, 1173, 1199, 1209, 1231, 1232, 1258, 1325, 1332, 1352, 1364, 1373, 1419, 1422, 1442, 1486, 1488, 1522, 1533, 1630, 1652, 1712, 1782, 2934, 3011, 3014, 3050, 3086, 3099, 3105, 3134, 3165, 3181, 3187, 3197, 3208
Zero-point energy: 136.0 kcal/mol
Entropy at 298.15 K (vibrations below 60 cm^-1 counted as 60): 462.5 J/(mol K)
Rotational constants (GHz): 0.944, 0.832, 0.541